# Geometry and vibrations (calculated, gas phase, Å, at the energy minimum)

## O=C1O[C@H](Br)C[C@@H]1C1CC1, C7H9BrO2

Frequencies (harmonic, cm-1): 55, 71, 78, 148, 229, 289, 303, 317, 399, 523, 599, 676, 691, 772, 776, 831, 840, 870, 928, 957, 982, 1004, 1054, 1068, 1079, 1103, 1140, 1140, 1169, 1200, 1226, 1235, 1250, 1290, 1300, 1338, 1370, 1430, 1477, 1490, 1520, 1870, 3065, 3086, 3144, 3149, 3155, 3167, 3178, 3233, 3248
Zero-point energy: 397.8 kJ/mol
Entropy at 298.15 K (vibrations below 60 cm^-1 counted as 60): 413.5 J/(mol K)
Rotational constants (GHz): 1.422, 0.660, 0.538

19
O=C1O[C@H](Br)C[C@@H]1C1CC1 C7H9BrO2
O 0.4587 -2.6627 -0.0034
C -0.1831 -1.7308 0.3649
O -1.5001 -1.8721 0.7470
C -2.0603 -0.6307 1.0681
Br -3.1910 -0.0091 -0.4153
C -0.9012 0.3217 1.3351
C 0.2356 -0.2776 0.5111
C 0.4456 0.3570 -0.8423
C 1.3932 1.5187 -0.9395
C 1.7713 0.1811 -1.5168
H -2.7537 -0.7629 1.8882
H -0.6674 0.2743 2.3992
H -1.1352 1.3480 1.0714
H 1.1825 -0.2641 1.0498
H -0.4288 0.3876 -1.4774
H 1.8898 1.8321 -0.0323
H 1.1471 2.3168 -1.6223
H 2.5147 -0.4027 -0.9955
H 1.7824 0.0753 -2.5900

## O=C1O[C@H](Br)C[C@H]1S, C4H5BrO2S

Frequencies (harmonic, cm-1): 68, 85, 154, 225, 239, 307, 370, 485, 538, 612, 700, 755, 793, 878, 940, 975, 987, 1062, 1101, 1154, 1194, 1235, 1259, 1314, 1337, 1368, 1491, 1872, 2697, 3062, 3076, 3162, 3176
Zero-point energy: 231.3 kJ/mol
Entropy at 298.15 K (vibrations below 60 cm^-1 counted as 60): 385.5 J/(mol K)
Rotational constants (GHz): 2.496, 0.632, 0.559

13
O=C1O[C@H](Br)C[C@H]1S C4H5BrO2S
O 0.1307 2.1948 1.1261
C -0.1217 1.1805 0.5589
O -1.2916 1.0006 -0.1346
C -1.3568 -0.3051 -0.6463
Br -2.4222 -1.4318 0.5531
C 0.0781 -0.8025 -0.7282
C 0.7096 -0.0875 0.4571
S 2.4659 0.2568 0.2352
H -1.9058 -0.2858 -1.5781
H 0.1519 -1.8834 -0.6904
H 0.5176 -0.4378 -1.6581
H 0.5464 -0.6519 1.3758
H 2.4979 1.2531 1.1296

## O=C1O[C@H](Br)C[C@H]1[N+](=O)[O-], C4H4BrNO4

Frequencies (harmonic, cm-1): 42, 60, 86, 163, 202, 307, 345, 430, 500, 536, 612, 693, 708, 753, 797, 859, 964, 985, 1021, 1061, 1103, 1148, 1205, 1249, 1286, 1313, 1345, 1371, 1398, 1490, 1629, 1890, 3083, 3140, 3172, 3182
Zero-point energy: 240.0 kJ/mol
Entropy at 298.15 K (vibrations below 60 cm^-1 counted as 60): 406.0 J/(mol K)
Rotational constants (GHz): 2.060, 0.523, 0.484

14
O=C1O[C@H](Br)C[C@H]1[N+](=O)[O-] C4H4BrNO4
O 2.2888 0.8842 -0.5439
C 1.1434 0.5808 -0.5548
O 0.4028 0.4652 -1.6971
C -0.9299 0.1380 -1.3896
Br -2.0202 1.7616 -1.3640
C -0.9003 -0.5138 -0.0150
C 0.2385 0.2444 0.6321
N 1.0146 -0.5550 1.6255
O 1.2706 -0.0166 2.6866
O 1.3417 -1.6817 1.2911
H -1.3299 -0.4698 -2.1896
H -1.8453 -0.4370 0.5103
H -0.6101 -1.5584 -0.1262
H -0.0647 1.1580 1.1348

## O=C1O[C@H](Br)C[C@@H]1c1ccccc1, C10H9BrO2

Frequencies (harmonic, cm-1): 19, 45, 74, 123, 153, 261, 275, 308, 340, 407, 477, 496, 558, 605, 626, 678, 706, 712, 753, 781, 812, 855, 891, 927, 956, 987, 1000, 1007, 1019, 1046, 1054, 1100, 1106, 1158, 1174, 1189, 1209, 1223, 1228, 1291, 1308, 1336, 1342, 1368, 1372, 1486, 1488, 1536, 1633, 1654, 1868, 3062, 3086, 3152, 3166, 3169, 3184, 3192, 3201, 3210
Zero-point energy: 445.3 kJ/mol
Entropy at 298.15 K (vibrations below 60 cm^-1 counted as 60): 442.2 J/(mol K)
Rotational constants (GHz): 0.840, 0.488, 0.390

22
O=C1O[C@H](Br)C[C@@H]1c1ccccc1 C10H9BrO2
O 0.1569 1.6055 2.6664
C -0.1771 0.5556 2.2160
O 0.0997 -0.6233 2.8668
C -0.3330 -1.7225 2.1105
Br 1.1886 -2.5316 1.1767
C -1.3775 -1.1907 1.1395
C -0.9453 0.2654 0.9383
C -0.1248 0.5106 -0.3130
C 1.2233 0.8527 -0.2829
C 1.9253 1.0456 -1.4696
C 1.2867 0.9059 -2.6945
C -0.0639 0.5725 -2.7314
C -0.7621 0.3772 -1.5477
H -0.6753 -2.4936 2.7879
H -1.4250 -1.7661 0.2211
H -2.3474 -1.2296 1.6369
H -1.8051 0.9343 0.9231
H 1.7363 0.9742 0.6611
H 2.9734 1.3066 -1.4308
H 1.8332 1.0604 -3.6138
H -0.5728 0.4691 -3.6792
H -1.8141 0.1217 -1.5814